Calculated effects of one substituent (gas phase, 298.15 K, ±0.6 kcal/mol):

Bond dissociation enthalpy:

substituent	molecule	product	bond dissociation enthalpy (kcal/mol)
aminomethyl	NCc1cccc2cc(Cc3ccccc3)[nH]c12	NCc1cccc2[c]c(Cc3ccccc3)[nH]c12 + [H]	119.6
mercapto	Sc1cccc2cc(Cc3ccccc3)[nH]c12	Sc1cccc2[c]c(Cc3ccccc3)[nH]c12 + [H]	119.7
methoxy	COc1cccc2cc(Cc3ccccc3)[nH]c12	COc1cccc2[c]c(Cc3ccccc3)[nH]c12 + [H]	119.8
fluoro	Fc1cccc2cc(Cc3ccccc3)[nH]c12	Fc1cccc2[c]c(Cc3ccccc3)[nH]c12 + [H]	120.0
cyano	N#Cc1cccc2cc(Cc3ccccc3)[nH]c12	N#Cc1cccc2[c]c(Cc3ccccc3)[nH]c12 + [H]	120.2

substituent	molecule	product	bond dissociation enthalpy (kcal/mol)
benzyl	O=[N+]([O-])c1csc(Cc2ccccc2)n1	O=[N+]([O-])c1[c]sc(Cc2ccccc2)n1 + [H]	120.5
ethynyl	C#Cc1nc([N+](=O)[O-])cs1	C#Cc1nc([N+](=O)[O-])[c]s1 + [H]	120.7
isopropyl	CC(C)c1nc([N+](=O)[O-])cs1	CC(C)c1nc([N+](=O)[O-])[c]s1 + [H]	120.8
methoxy	COc1nc([N+](=O)[O-])cs1	COc1nc([N+](=O)[O-])[c]s1 + [H]	121.0
mercapto	O=[N+]([O-])c1csc(S)n1	O=[N+]([O-])c1[c]sc(S)n1 + [H]	121.0

Deprotonation enthalpy:

substituent	molecule	product	deprotonation enthalpy (kcal/mol)
acetyl	CC(=O)CCCCCF	CC(=O)[CH-]CCCCF	359.4
carboxy	O=C(O)CCCCCF	O=C(O)[CH-]CCCCF	364.1
methoxycarbonyl	COC(=O)CCCCCF	COC(=O)[CH-]CCCCF	364.6
methylsulfonyl	CS(=O)(=O)CCCCCF	CS(=O)(=O)[CH-]CCCCF	364.7
cyano	N#CCCCCCF	N#C[CH-]CCCCF	371.4